Bond dissociation enthalpy by substituent (calculated, gas phase, 298.15 K, ±2 kJ/mol)

| substituent | molecule | product | bond dissociation enthalpy (kJ/mol) |
| --- | --- | --- | --- |
| H | CCCOC(=O)OC | CC[CH]OC(=O)OC + [H] | 412 |
| bromo | CCCOC(=O)OCBr | CC[CH]OC(=O)OCBr + [H] | 414 |
| phenoxy | CCCOC(=O)OCOc1ccccc1 | CC[CH]OC(=O)OCOc1ccccc1 + [H] | 412 |
| propynyl | CC#CCOC(=O)OCCC | CC#CCOC(=O)O[CH]CC + [H] | 412 |
| acetyl | CCCOC(=O)OCC(C)=O | CC[CH]OC(=O)OCC(C)=O + [H] | 414 |
| ethyl | CCCOC(=O)OCCC | CC[CH]OC(=O)OCCC + [H] | 412 |
| hydroxy | CCCOC(=O)OCO | CC[CH]OC(=O)OCO + [H] | 414 |

| substituent | molecule | product | bond dissociation enthalpy (kJ/mol) |
| --- | --- | --- | --- |
| H | CCCc1ccccc1 | [CH2]CCc1ccccc1 + [H] | 425 |
| propargyl | C#CCCCCc1ccccc1 | C#CC[CH]CCc1ccccc1 + [H] | 417 |
| fluoro | FCCCc1ccccc1 | F[CH]CCc1ccccc1 + [H] | 418 |
| acetyl | CC(=O)CCCc1ccccc1 | CC(=O)[CH]CCc1ccccc1 + [H] | 387 |
| chloro | ClCCCc1ccccc1 | Cl[CH]CCc1ccccc1 + [H] | 410 |
| mercapto | SCCCc1ccccc1 | S[CH]CCc1ccccc1 + [H] | 394 |
| tert-butyl | CC(C)(C)CCCc1ccccc1 | CC(C)(C)[CH]CCc1ccccc1 + [H] | 415 |
| acetoxy | CC(=O)OCCCc1ccccc1 | CC(=O)O[CH]CCc1ccccc1 + [H] | 411 |
| benzyl | c1ccc(CCCCc2ccccc2)cc1 | [CH](CCc1ccccc1)Cc1ccccc1 + [H] | 410 |
| amino | NCCCc1ccccc1 | N[CH]CCc1ccccc1 + [H] | 385 |
| nitro | O=[N+]([O-])CCCc1ccccc1 | O=[N+]([O-])[CH]CCc1ccccc1 + [H] | 406 |
| carboxymethyl | O=C(O)CCCCc1ccccc1 | O=C(O)C[CH]CCc1ccccc1 + [H] | 417 |
| allyl | C=CCCCCc1ccccc1 | C=CC[CH]CCc1ccccc1 + [H] | 416 |
| chloromethyl | ClCCCCc1ccccc1 | ClC[CH]CCc1ccccc1 + [H] | 412 |
| methoxymethyl | COCCCCc1ccccc1 | COC[CH]CCc1ccccc1 + [H] | 419 |
| methylsulfonyl | CS(=O)(=O)CCCc1ccccc1 | CS(=O)(=O)[CH]CCc1ccccc1 + [H] | 416 |
| carboxy | O=C(O)CCCc1ccccc1 | O=C(O)[CH]CCc1ccccc1 + [H] | 395 |